Reaction energies, computed (isolated molecules, 298.15 K, ±0.6 kcal/mol)

reaction: type, reaction enthalpy (kcal/mol), ΔG (kcal/mol)
NCCCC[N+](=O)[O-] + ClCl → NCCC(Cl)C[N+](=O)[O-] + Cl: chlorination of a saturated carbon, -28.7, -28.4
NCCCC[N+](=O)[O-] + C → CCCCN + C[N+](=O)[O-]: exchange of groups with methane, 6.1, 2.9
NCCCC[N+](=O)[O-] + 3 [H][H] → NCCCCN + 2 O: reduction of the nitro group with hydrogen, -100.7, -97.8
NCCCC[N+](=O)[O-] + C → CCCN + CC[N+](=O)[O-]: exchange of groups with methane, 3.9, 1.2
Cc1nc(Cl)co1 + ClCl → ClCc1nc(Cl)co1 + Cl: chlorination of a saturated carbon, -23.3, -22.6
Cc1nc(Cl)co1 + O[N+](=O)[O-] → Cc1nc(Cl)c([N+](=O)[O-])o1 + O: nitration of the aromatic ring with nitric acid, -21.0, -19.7
Cc1nc(Cl)co1 + ClCl → Cc1nc(Cl)c(Cl)o1 + Cl: chlorination of the aromatic ring, -24.9, -24.4
C#CCCN=C(C)OC + [H][H] → C#CCCNC(C)OC: hydrogenation of the C=N bond, -12.5, -4.0
C#CCCN=C(C)OC + C → C#CC + CCN=C(C)OC: exchange of groups with methane, 2.7, 0.9
C#CCCN=C(C)OC + ClCl → C#CCCN=C(C)OCCl + Cl: chlorination of a saturated carbon, -29.1, -29.4
C#CCCN=C(C)OC + [H][H] → C=CCCN=C(C)OC: hydrogenation of the C#C bond to C=C, -39.5, -30.8
C#CCCC(O)O + ClCl → C#CC(Cl)CC(O)O + Cl: chlorination of a saturated carbon, -26.2, -26.1
C#CCCC(O)O → C#CCC=CO + O: loss of water, 17.4, 5.7
C#CCCC(O)O + C → C#CC + CCC(O)O: exchange of groups with methane, 2.6, 0.9
C#CCCC(O)O + [H][H] → C=CCCC(O)O: hydrogenation of the C#C bond to C=C, -39.7, -30.7
CN(C)C(=O)CBr + C → CCBr + CN(C)C=O: exchange of groups with methane, 2.7, 0.8
CN(C)C(=O)CBr + ClCl → CN(CCl)C(=O)CBr + Cl: chlorination of a saturated carbon, -30.9, -30.1
CN(C)C(=O)CBr + Cl → CN(C)C(=O)CCl + Br: exchange of bromine for chlorine, 2.7, 2.4
CN(C)C(=O)CBr + N → CN(C)C(=O)CN + Br: exchange of bromine for amino, 2.3, 2.1
C[Si](C)(C)C=CC=N + [H][H] → C[Si](C)(C)C=CCN: hydrogenation of the C=N bond, -20.0, -11.4
C[Si](C)(C)C=CC=N + Cl → C[Si](C)(C)C(Cl)CC=N: addition of hydrogen chloride to the C=C bond, -11.2, -0.5
C[Si](C)(C)C=CC=N + BrBr → C[Si](C)(C)C(Br)C(Br)C=N: addition of bromine to the C=C bond, -24.6, -12.7
C[Si](C)(C)C=CC=N + [H][H] → C[Si](C)(C)CCC=N: hydrogenation of the C=C bond, -25.9, -17.1
O=C(O)C1NC1O + C → CC1NC1O + O=CO: exchange of groups with methane, 10.5, 8.2
O=C(O)C1NC1O + CN → CNC(=O)C1NC1O + O: condensation of the acid with methylamine, -7.9, -7.6
O=C(O)C1NC1O → O=C(O)C1=CN1 + O: loss of water, 56.9, 44.6
O=C(O)C1NC1O → OC1CN1 + O=C=O: loss of carbon dioxide, -2.4, -13.2
N#CC1CC1O + C → C#N + CC1CC1O: exchange of groups with methane, 9.7, 9.2
N#CC1CC1O → N#CC1C=C1 + O: loss of water, 33.4, 21.9
N#CC1CC1O + [H][H] → N#CCCCO: opening of the three-membered ring with hydrogen, -36.5, -28.9
N#CC1CC1O + O → NC(=O)C1CC1O: addition of water to the C≡N bond, -21.5, -10.0
CC(C)C1CC1 + C → CC1CC1 + CCC: exchange of groups with methane, 4.9, 3.2
CC(C)C1CC1 + ClCl → CC(CCl)C1CC1 + Cl: chlorination of a saturated carbon, -29.0, -28.6
CC(C)C1CC1 + ClCl → CC(C)C1(Cl)CC1 + Cl: chlorination of a saturated carbon, -30.7, -29.9
CC(C)C1CC1 + [H][H] → CC(C)C(C)C: opening of the three-membered ring with hydrogen, -35.7, -27.4
C=CCOC=CCOC + ClCl → C=CC(Cl)OC=CCOC + Cl: chlorination of a saturated carbon, -30.5, -29.8
C=CCOC=CCOC + BrBr → COCC=COCC(Br)CBr: addition of bromine to the C=C bond, -28.4, -16.8
C=CCOC=CCOC + O → COCC=COCCCO: addition of water to the C=C bond, -10.8, 1.0
C=CCOC=CCOC + O → C=CCOC(O)CCOC: addition of water to the C=C bond, -18.4, -6.3
NN1CCOC(CO)C1 + C → CC1CN(N)CCO1 + CO: exchange of groups with methane, 6.1, 4.0
NN1CCOC(CO)C1 → C=C1CN(N)CCO1 + O: loss of water, 8.9, -2.4
NN1CCOC(CO)C1 + ClCl → NN1CC(Cl)OC(CO)C1 + Cl: chlorination of a saturated carbon, -31.8, -31.3
NN1CCOC(CO)C1 → NN1CCOC(C=O)C1 + [H][H]: loss of hydrogen from the alcohol, 20.4, 11.1
C=CC(O)C(=O)OCS + Br → O=C(OCS)C(O)CCBr: addition of hydrogen bromide to the C=C bond, -18.3, -7.0
C=CC(O)C(=O)OCS + Br → CC(Br)C(O)C(=O)OCS: addition of hydrogen bromide to the C=C bond, -20.1, -8.9
C=CC(O)C(=O)OCS + C=CC=C → O=C(OCS)C(O)C1CC=CCC1: Diels-Alder reaction with 1,3-butadiene, -39.0, -23.7
C=CC(O)C(=O)OCS + ClCl → C=CC(O)(Cl)C(=O)OCS + Cl: chlorination of a saturated carbon, -28.7, -27.9